Electron affinities of radicals, calculated (gas phase, 298.15 K, machine-learned potential, ±0.5 kcal/mol):

| radical | anion | electron affinity (kcal/mol) |
| --- | --- | --- |
| [CH2]C(=O)NCC(C)OC | [CH2-]C(=O)NCC(C)OC | 37.1 |
| COC(=O)[CH]C(C)c1ccccc1 | COC(=O)[CH-]C(C)c1ccccc1 | 41.2 |
| COC(C)[CH]C(N)=O | COC(C)[CH-]C(N)=O | 41.8 |
| COC(C)[CH]C#N | COC(C)[CH-]C#N | 42.3 |
| COC(=O)[CH]C(C)S | COC(=O)[CH-]C(C)S | 44.8 |
| COC(=O)[CH]C(C)OC | COC(=O)[CH-]C(C)OC | 45.1 |
| COC(C)[CH]C(=O)O | COC(C)[CH-]C(=O)O | 45.6 |
| COC(=O)CC(C)[S] | COC(=O)CC(C)[S-] | 52.9 |
| COC(=O)[CH]C(C)[N+](=O)[O-] | COC(=O)[CH-]C(C)[N+](=O)[O-] | 55.7 |
| COC(C)C[N]C(C)=O | COC(C)C[N-]C(C)=O | 63.0 |
| COC(C)CC([NH])=O | COC(C)CC([NH-])=O | 67.8 |
| COC(C)CC([O])=O | COC(C)CC(=O)[O-] | 80.6 |